Geometry (computed, isolated molecules, Å, at the energy minimum)

19
C7H11N
H 1.040 -1.629 -3.201
H -1.779 0.049 1.536
C 0.766 1.142 1.556
H 1.792 1.185 1.195
H -0.107 1.864 -0.258
H 0.528 0.864 -2.263
H -0.078 -1.735 0.979
C -0.208 0.997 0.396
C 0.489 -0.084 -1.755
C -1.649 0.905 0.874
H -1.919 1.804 1.428
H 0.678 0.297 2.239
C 0.742 -1.360 -2.203
N 0.139 -0.149 -0.434
C 0.164 -1.458 -0.032
C 0.535 -2.233 -1.106
H -2.329 0.793 0.032
H 0.551 2.052 2.115
H 0.644 -3.304 -1.098
SMILES: CC(C)n1cccc1